Calculated deprotonation enthalpies of Nc1nncn1C(=O)O (isolated molecules, 298.15 K, ±2 kJ/mol)

ion formed: atom | deprotonation enthalpy (kJ/mol)
- Nc1nncn1C(=O)[O-]: O | 1315.8